# Acidities of c1cc2c(cn1)NC2, computed (gas phase, 298.15 K, from a machine-learned potential, ±0.02 eV)

| ion formed | atom | deprotonation enthalpy (eV) |
| --- | --- | --- |
| c1cc2c(cn1)[N-]C2 | N | 15.643 |